# Tautomers, calculated (gas phase, 298.15 K, ±1.2 to 3 kJ/mol)

| tautomer A | tautomer B | ΔH (A to B) (kJ/mol) | ΔG (A to B) (kJ/mol) | B at equilibrium (%) |
| --- | --- | --- | --- | --- |
| C=CC(Cl)=CO | C=CC(Cl)C=O | 3 | 0 | 55 |
| NC(=CO)C(=O)OCBr | NC(C=O)C(=O)OCBr | 6 | 6 | 7 |
| N=C(CO)C(=O)OCBr | NC(C=O)C(=O)OCBr | -19 | -20 | >99 |
| N=C(C=O)C(O)OCBr | NC(C=O)C(=O)OCBr | -67 | -69 | >99 |
| Nc1cccc(S(=O)(=O)NC=C(O)O)c1 | Nc1cccc(S(=O)(=O)NCC(=O)O)c1 | -81 | -83 | >99 |
| C=C(O)CC(=O)OC(C)CF | CC(=O)CC(=O)OC(C)CF | -40 | -43 | >99 |
| C=C(O)C=C(O)OC(C)CF | CC(=O)CC(=O)OC(C)CF | -125 | -128 | >99 |
| CC(O)=CC(=O)OC(C)CF | CC(=O)CC(=O)OC(C)CF | 11 | 8 | 3 |